## Effects of one substituent (computed, gas phase, 298.15 K, from a machine-learned potential, ±0.03 eV)

### Bond dissociation enthalpy

| substituent | molecule | product | bond dissociation enthalpy (eV) |
| --- | --- | --- | --- |
| isopropyl | CC(C)CC(=O)N(C)CCN | C[N]C(=O)CC(C)C + [CH2]CN | 3.925 |
| H | CC(=O)N(C)CCN | C[N]C(C)=O + [CH2]CN | 3.941 |
| mercapto | CN(CCN)C(=O)CS | C[N]C(=O)CS + [CH2]CN | 3.942 |
| isopropenyl | C=C(C)CC(=O)N(C)CCN | C=C(C)CC(=O)[N]C + [CH2]CN | 3.951 |
| vinyl | C=CCC(=O)N(C)CCN | C=CCC(=O)[N]C + [CH2]CN | 3.960 |
| fluoro | CN(CCN)C(=O)CF | C[N]C(=O)CF + [CH2]CN | 3.982 |
| acetamido | CC(=O)NCC(=O)N(C)CCN | C[N]C(=O)CNC(C)=O + [CH2]CN | 4.023 |
| carboxy | CN(CCN)C(=O)CC(=O)O | C[N]C(=O)CC(=O)O + [CH2]CN | 4.029 |

### Hydration of the carbonyl group with O

| substituent | molecule | product | reaction enthalpy (eV) |
| --- | --- | --- | --- |
| carboxy | NC(=O)CC(=O)C(=O)O | NC(=O)CC(O)(O)C(=O)O | -0.562 |
| aminomethyl | NCC(=O)CC(N)=O | NCC(O)(O)CC(N)=O | -0.441 |
| H | NC(=O)CC=O | NC(=O)CC(O)O | -0.438 |
| benzyl | NC(=O)CC(=O)Cc1ccccc1 | NC(=O)CC(O)(O)Cc1ccccc1 | -0.389 |
| trimethylsilyl | C[Si](C)(C)C(=O)CC(N)=O | C[Si](C)(C)C(O)(O)CC(N)=O | -0.355 |
| vinyl | C=CC(=O)CC(N)=O | C=CC(O)(O)CC(N)=O | -0.277 |

### Hydrogenation of the C=O bond with [H][H]

| substituent | molecule | product | reaction enthalpy (eV) |
| --- | --- | --- | --- |
| trifluoromethoxy | C#CCC(CC=O)OC(F)(F)F | C#CCC(CCO)OC(F)(F)F | -0.837 |
| hydroxy | C#CCC(O)CC=O | C#CCC(O)CCO | -0.748 |
| difluoromethyl | C#CCC(CC=O)C(F)F | C#CCC(CCO)C(F)F | -0.718 |
| cyanomethyl | C#CCC(CC#N)CC=O | C#CCC(CC#N)CCO | -0.701 |
| methyl | C#CCC(C)CC=O | C#CCC(C)CCO | -0.698 |
| H | C#CCCCC=O | C#CCCCCO | -0.695 |
| cyclopropyl | C#CCC(CC=O)C1CC1 | C#CCC(CCO)C1CC1 | -0.641 |